Reaction thermochemistry, computed (isolated molecules, 298.15 K, from a machine-learned potential, ±2 kJ/mol):

reaction	type	ΔH (kJ/mol)
COCC[N+](C)(C)[O-] + methane, C -> CC[N+](C)(C)[O-] + dimethyl ether, COC	exchange of groups with methane	24.0